**Bond strengths, computed (isolated molecules, 298.15 K, some bonds left out, machine-learned potential, ±2 kJ/mol)**

NC(C=O)c1nnoc1[N+](=O)[O-]

bond: radicals formed; bond dissociation enthalpy (kJ/mol)
C-N: [NH2] + O=C[CH]c1nnoc1[N+](=O)[O-]; 297.2
C-C: N[CH]c1nnoc1[N+](=O)[O-] + [CH]=O; 224.6
C-C: N[CH]C=O + O=[N+]([O-])c1[c]nno1; 374.6
N-H: [NH]C(C=O)c1nnoc1[N+](=O)[O-] + [H]; 429.3
C-H: N[C](C=O)c1nnoc1[N+](=O)[O-] + [H]; 273.5
C-H: NC([C]=O)c1nnoc1[N+](=O)[O-] + [H]; 380.6

COC(=O)CNC(=O)CC(C)C

C-O: [CH3] + CC(C)CC(=O)NCC([O])=O; 374.1
C-O: C[O] + CC(C)CC(=O)NC[C]=O; 427.5
C-C: CO[C]=O + [CH2]NC(=O)CC(C)C; 366.0
C-N: [CH2]C(=O)OC + CC(C)CC([NH])=O; 387.6
C-N: COC(=O)C[NH] + CC(C)C[C]=O; 406.8
C-C: COC(=O)CN[C]=O + [CH2]C(C)C; 373.2
C-C: [CH2]C(=O)NCC(=O)OC + C[CH]C; 360.6
C-C: C[CH]CC(=O)NCC(=O)OC + [CH3]; 373.0
C-H: [CH2]OC(=O)CNC(=O)CC(C)C + [H]; 418.1
C-H: COC(=O)[CH]NC(=O)CC(C)C + [H]; 351.9
N-H: COC(=O)C[N]C(=O)CC(C)C + [H]; 454.8
C-H: COC(=O)CNC(=O)[CH]C(C)C + [H]; 400.6
C-H: COC(=O)CNC(=O)C[C](C)C + [H]; 407.5
C-H: [CH2]C(C)CC(=O)NCC(=O)OC + [H]; 425.5

O=C1C(O)CCC1CO

C-O: O=C1[CH]CCC1CO + [OH]; 359.9
C-C: O=C1[CH]CCC1O + [CH2]O; 331.0
C-O: [CH2]C1CCC(O)C1=O + [OH]; 399.3
C-H: O=C1[C](O)CCC1CO + [H]; 324.1
O-H: [O]C1CCC(CO)C1=O + [H]; 438.9
C-H: O=C1C(O)[CH]CC1CO + [H]; 416.5
C-H: O=C1C(O)C[CH]C1CO + [H]; 410.0
C-H: O=C1[C](CO)CCC1O + [H]; 369.5
C-H: O=C1C(O)CCC1[CH]O + [H]; 401.5
O-H: [O]CC1CCC(O)C1=O + [H]; 444.6

CC(=O)NCC(=O)CC1CC1

C-C: [CH3] + O=[C]NCC(=O)CC1CC1; 372.7
C-N: C[C]=O + [NH]CC(=O)CC1CC1; 407.8
C-N: CC([NH])=O + [CH2]C(=O)CC1CC1; 382.9
C-C: [CH2]NC(C)=O + O=[C]CC1CC1; 329.2
C-C: CC(=O)NC[C]=O + [CH2]C1CC1; 349.4
C-C: [CH2]C(=O)CNC(C)=O + [CH]1CC1; 386.9
C-H: [CH2]C(=O)NCC(=O)CC1CC1 + [H]; 412.9
N-H: CC(=O)[N]CC(=O)CC1CC1 + [H]; 458.7
C-H: CC(=O)N[CH]C(=O)CC1CC1 + [H]; 340.3
C-H: CC(=O)NCC(=O)[CH]C1CC1 + [H]; 367.8
C-H: CC(=O)NCC(=O)C[C]1CC1 + [H]; 445.9
C-H: CC(=O)NCC(=O)CC1[CH]C1 + [H]; 455.3